Relaxed molecules: calculated positions (Å); atoms in the order of the SMILES, hydrogens last

# C=C[C@@H](C=O)/C=C/C(=O)OC

atom x y z
C1 -2.617 1.576 -0.478
C2 -2.836 0.273 -0.311
C3 -1.767 -0.791 -0.229
C4 -2.039 -1.769 -1.364
O5 -2.554 -2.847 -1.212
C6 -0.383 -0.251 -0.359
C7 0.553 -0.352 0.584
C8 1.902 0.212 0.354
O9 2.254 0.805 -0.636
O10 2.702 -0.022 1.406
C11 4.028 0.498 1.264
H12 -3.444 2.269 -0.532
H13 -1.619 1.985 -0.550
H14 -3.853 -0.098 -0.236
H15 -1.883 -1.348 0.702
H16 -1.754 -1.406 -2.368
H17 -0.116 0.248 -1.286
H18 0.369 -0.836 1.533
H19 4.519 0.046 0.406
H20 3.996 1.575 1.129
H21 4.542 0.239 2.181

# CC[C@@H](O)C(=O)OC

atom x y z
C1 0.734 0.595 1.836
C2 0.276 -0.797 1.430
C3 -0.917 -0.774 0.479
O4 -2.051 -0.240 1.115
C5 -0.620 0.037 -0.765
O6 -1.274 0.995 -1.101
O7 0.435 -0.424 -1.436
C8 0.755 0.314 -2.624
H9 1.094 1.161 0.975
H10 1.547 0.540 2.557
H11 -0.086 1.151 2.288
H12 1.089 -1.346 0.952
H13 -0.032 -1.364 2.308
H14 -1.128 -1.797 0.150
H15 -2.351 0.496 0.567
H16 -0.057 0.239 -3.341
H17 0.925 1.360 -2.381
H18 1.658 -0.143 -3.014

# COC[C@@H]1CC[C@@H](C(C)=O)C1=O

atom x y z
C1 0.002 0.984 3.611
O2 -0.266 0.802 2.240
C3 0.601 1.571 1.437
C4 0.331 1.220 -0.008
C5 -1.111 1.362 -0.488
C6 -1.218 0.365 -1.647
C7 -0.409 -0.842 -1.187
C8 0.186 -1.696 -2.295
C9 0.703 -3.044 -1.888
O10 0.248 -1.284 -3.432
C11 0.682 -0.238 -0.291
O12 1.659 -0.810 0.123
H13 1.025 0.683 3.857
H14 -0.136 2.029 3.904
H15 -0.696 0.363 4.164
H16 0.432 2.640 1.613
H17 1.644 1.339 1.679
H18 0.997 1.816 -0.642
H19 -1.353 2.379 -0.789
H20 -1.784 1.078 0.321
H21 -0.755 0.767 -2.548
H22 -2.246 0.107 -1.891
H23 -0.996 -1.485 -0.522
H24 -0.124 -3.656 -1.525
H25 1.405 -2.921 -1.063
H26 1.181 -3.531 -2.734

# C=C[C@@H](OC/C=C/C(F)(F)F)[S@](C)=O

atom x y z
C1 0.022 -2.890 -0.594
C2 0.176 -2.642 0.704
C3 0.429 -1.282 1.267
O4 0.431 -0.312 0.270
C5 1.221 0.834 0.570
C6 1.128 1.802 -0.554
C7 0.386 1.618 -1.639
C8 0.314 2.619 -2.739
F9 1.081 3.690 -2.524
F10 -0.941 3.059 -2.915
F11 0.699 2.084 -3.908
S12 -0.828 -0.930 2.589
C13 -2.220 -0.691 1.487
O14 -0.487 0.408 3.138
H15 0.089 -2.098 -1.324
H16 -0.159 -3.895 -0.945
H17 0.115 -3.441 1.433
H18 1.365 -1.267 1.839
H19 2.266 0.529 0.707
H20 0.878 1.296 1.496
H21 1.709 2.709 -0.444
H22 -0.209 0.730 -1.786
H23 -1.974 0.103 0.787
H24 -2.434 -1.623 0.966
H25 -3.057 -0.407 2.119